Calculated conformers (gas phase, atoms numbered as in the SMILES, hydrogens last, ±0.1 kcal/mol)

CN[C@@H]1CNCO[C@H]1N:

{"conformer": "1", "shape": "C1-N2-C3-C4 -74°; O7-C8-N9-H21 54°; N2 on C3 equatorial; N9 on C8 equatorial", "relative_energy_kcal_per_mol": 0.00}
{"conformer": "2", "shape": "C1-N2-C3-C4 -152°; O7-C8-N9-H21 -60°; N2 on C3 equatorial; N9 on C8 equatorial", "relative_energy_kcal_per_mol": 2.53}
{"conformer": "3", "shape": "C1-N2-C3-C4 59°; O7-C8-N9-H21 -63°; N2 on C3 equatorial; N9 on C8 equatorial", "relative_energy_kcal_per_mol": 2.66}
{"conformer": "4", "shape": "C1-N2-C3-C4 -178°; O7-C8-N9-H21 172°; N2 on C3 axial; N9 on C8 axial", "relative_energy_kcal_per_mol": 4.16}
{"conformer": "5", "shape": "C1-N2-C3-C4 -69°; O7-C8-N9-H21 49°; N2 on C3 equatorial; N9 on C8 equatorial", "relative_energy_kcal_per_mol": 4.86}

CN[C@@H]1CNCS1:

{"conformer": "1", "shape": "C1-N2-C3-C4 -178°", "relative_energy_kcal_per_mol": 0.00}
{"conformer": "2", "shape": "C1-N2-C3-C4 -177°", "relative_energy_kcal_per_mol": 0.11}
{"conformer": "3", "shape": "C1-N2-C3-C4 -88°", "relative_energy_kcal_per_mol": 0.31}
{"conformer": "4", "shape": "C1-N2-C3-C4 73°", "relative_energy_kcal_per_mol": 1.68}
{"conformer": "5", "shape": "C1-N2-C3-C4 178°", "relative_energy_kcal_per_mol": 1.71}

17
CN[C@@H]1CNCS1 conformer 1, 0.00 kcal/mol
C 0.786 -0.620 2.308
N -0.005 0.207 1.407
C 0.589 0.353 0.104
C -0.251 1.268 -0.798
N -1.267 0.480 -1.482
C -0.589 -0.653 -2.056
S 0.726 -1.212 -0.874
H 0.261 -0.724 3.254
H 0.990 -1.618 1.904
H 1.737 -0.125 2.500
H -0.924 -0.207 1.307
H 1.596 0.745 0.235
H 0.393 1.713 -1.556
H -0.709 2.058 -0.208
H -1.957 0.161 -0.813
H -1.275 -1.472 -2.251
H -0.100 -0.356 -2.981

17
CN[C@@H]1CNCS1 conformer 2, 0.11 kcal/mol
C 0.464 -2.300 -1.114
N 0.949 -1.134 -0.392
C 0.097 0.011 -0.509
C 0.725 1.223 0.210
N -0.289 2.112 0.744
C -1.284 1.272 1.361
S -1.605 -0.143 0.222
H 0.425 -2.068 -2.178
H -0.536 -2.615 -0.794
H 1.156 -3.127 -0.974
H 1.068 -1.362 0.587
H -0.046 0.210 -1.571
H 1.395 1.762 -0.456
H 1.318 0.838 1.042
H -0.720 2.623 -0.017
H -0.903 0.891 2.306
H -2.213 1.806 1.532

17
CN[C@@H]1CNCS1 conformer 3, 0.31 kcal/mol
C -0.219 0.091 -2.390
N 0.133 -0.607 -1.161
C -0.702 -0.210 -0.033
C -0.083 1.010 0.662
N 1.042 0.536 1.453
C 0.552 -0.552 2.255
S -0.703 -1.490 1.243
H 0.380 -0.300 -3.210
H -1.280 -0.004 -2.652
H 0.007 1.152 -2.291
H 0.055 -1.606 -1.290
H -1.740 -0.020 -0.331
H -0.815 1.475 1.323
H 0.255 1.746 -0.066
H 1.728 0.172 0.801
H 1.354 -1.220 2.554
H 0.036 -0.173 3.134

17
CN[C@@H]1CNCS1 conformer 4, 1.68 kcal/mol
C -1.439 -1.535 -0.041
N -1.718 -0.111 -0.150
C -0.628 0.784 0.153
C 0.437 0.765 -0.977
N 1.789 0.868 -0.457
C 1.833 0.072 0.744
S 0.324 0.477 1.712
H -2.363 -2.082 -0.211
H -1.029 -1.816 0.934
H -0.731 -1.842 -0.809
H -2.513 0.121 0.428
H -1.055 1.779 0.258
H 0.340 -0.180 -1.510
H 0.245 1.564 -1.689
H 1.976 1.832 -0.208
H 2.712 0.290 1.342
H 1.821 -0.984 0.481

CN[C@@H]1CNS[C@@]1(F)N(N)C#N:

{"conformer": "1", "shape": "C1-N2-C3-C4 51°; S6-C7-N9-N10 -59°; C7-N9-N10-H21 74°", "relative_energy_kcal_per_mol": 0.00}
{"conformer": "2", "shape": "C1-N2-C3-C4 -75°; S6-C7-N9-N10 -61°; C7-N9-N10-H21 73°", "relative_energy_kcal_per_mol": 0.41}
{"conformer": "3", "shape": "C1-N2-C3-C4 -61°; S6-C7-N9-N10 -172°; C7-N9-N10-H21 51°", "relative_energy_kcal_per_mol": 0.67}
{"conformer": "4", "shape": "C1-N2-C3-C4 -69°; S6-C7-N9-N10 -50°; C7-N9-N10-H21 147°", "relative_energy_kcal_per_mol": 0.88}
{"conformer": "5", "shape": "C1-N2-C3-C4 -73°; S6-C7-N9-N10 -167°; C7-N9-N10-H21 -38°; hydrogen bond N10-H···N2 2.27 Å", "relative_energy_kcal_per_mol": 4.01}

CN[C@@H]1CNS[C@]1(F)N(N)C#N:

{"conformer": "1", "shape": "C1-N2-C3-C4 -176°; S6-C7-N9-N10 59°; C7-N9-N10-H21 72°", "relative_energy_kcal_per_mol": 0.00}
{"conformer": "2", "shape": "C1-N2-C3-C4 -80°; S6-C7-N9-N10 56°; C7-N9-N10-H21 67°", "relative_energy_kcal_per_mol": 2.79}
{"conformer": "3", "shape": "C1-N2-C3-C4 50°; S6-C7-N9-N10 53°; C7-N9-N10-H21 -80°", "relative_energy_kcal_per_mol": 4.24}
{"conformer": "4", "shape": "C1-N2-C3-C4 -166°; S6-C7-N9-N10 -179°; C7-N9-N10-H21 156°", "relative_energy_kcal_per_mol": 4.52}
{"conformer": "5", "shape": "C1-N2-C3-C4 -64°; S6-C7-N9-N10 -67°; C7-N9-N10-H21 148°", "relative_energy_kcal_per_mol": 6.42}

CN[C@@H]1CO[C@@H](C(=O)[C@H]2CSC[C@@](CC#N)(C(C)(C)C)C2)SC1:

{"conformer": "1", "shape": "C1-N2-C3-C4 178°; O5-C6-C7-O8 18°; C6-C7-C9-C10 115°; C12-C13-C14-C15 40°; C12-C13-C17-C18 -73°; N2 on C3 axial; C7 on C6 axial; C7 on C9 equatorial; C14 on C13 axial; C17 on C13 equatorial", "relative_energy_kcal_per_mol": 0.00}
{"conformer": "2", "shape": "C1-N2-C3-C4 -58°; O5-C6-C7-O8 19°; C6-C7-C9-C10 115°; C12-C13-C14-C15 -173°; C12-C13-C17-C18 -77°; N2 on C3 axial; C7 on C6 axial; C7 on C9 equatorial; C14 on C13 axial; C17 on C13 equatorial", "relative_energy_kcal_per_mol": 0.03}
{"conformer": "3", "shape": "C1-N2-C3-C4 178°; O5-C6-C7-O8 48°; C6-C7-C9-C10 172°; C12-C13-C14-C15 -159°; C12-C13-C17-C18 168°; N2 on C3 axial; C7 on C6 axial; C7 on C9 equatorial; C14 on C13 axial; C17 on C13 equatorial", "relative_energy_kcal_per_mol": 0.22}
{"conformer": "4", "shape": "C1-N2-C3-C4 178°; O5-C6-C7-O8 25°; C6-C7-C9-C10 -116°; C12-C13-C14-C15 -170°; C12-C13-C17-C18 163°; N2 on C3 axial; C7 on C6 axial; C7 on C9 equatorial; C14 on C13 axial; C17 on C13 equatorial", "relative_energy_kcal_per_mol": 1.72}
{"conformer": "5", "shape": "C1-N2-C3-C4 -60°; O5-C6-C7-O8 20°; C6-C7-C9-C10 116°; C12-C13-C14-C15 -60°; C12-C13-C17-C18 73°; N2 on C3 axial; C7 on C6 axial; C7 on C9 equatorial; C14 on C13 axial; C17 on C13 equatorial", "relative_energy_kcal_per_mol": 4.40}

CN[C@@H]1CO[C@@H](C(=O)[C@H]2CSC[C@](CC#N)(C(C)(C)C)C2)SC1:

{"conformer": "1", "shape": "C1-N2-C3-C4 179°; O5-C6-C7-O8 22°; C6-C7-C9-C10 110°; C12-C13-C14-C15 -44°; C12-C13-C17-C18 69°", "relative_energy_kcal_per_mol": 0.00}
{"conformer": "2", "shape": "C1-N2-C3-C4 -180°; O5-C6-C7-O8 124°; C6-C7-C9-C10 151°; C12-C13-C14-C15 -45°; C12-C13-C17-C18 -170°", "relative_energy_kcal_per_mol": 2.86}
{"conformer": "3", "shape": "C1-N2-C3-C4 -61°; O5-C6-C7-O8 21°; C6-C7-C9-C10 15°; C12-C13-C14-C15 -41°; C12-C13-C17-C18 -167°", "relative_energy_kcal_per_mol": 2.88}
{"conformer": "4", "shape": "C1-N2-C3-C4 -58°; O5-C6-C7-O8 40°; C6-C7-C9-C10 -50°; C12-C13-C14-C15 65°; C12-C13-C17-C18 49°", "relative_energy_kcal_per_mol": 4.74}
{"conformer": "5", "shape": "C1-N2-C3-C4 80°; O5-C6-C7-O8 -161°; C6-C7-C9-C10 58°; C12-C13-C14-C15 -177°; C12-C13-C17-C18 -162°", "relative_energy_kcal_per_mol": 5.67}